# Conformers (computed, isolated molecules, atoms numbered as in the SMILES, hydrogens last, machine-learned potential, ±0.1 kcal/mol)

## CN(C)c1cccc(/C=C\CC(=O)O)c1

| conformer | shape | ΔE (kcal/mol) |
| --- | --- | --- |
| 1 | C1-N2-C4-C5 -163°; C7-C8-C9-C10 141°; C9-C10-C11-C12 106°; C10-C11-C12-O13 -104°; C11-C12-O14-H29 -177° | 0.00 |
| 2 | C1-N2-C4-C5 17°; C7-C8-C9-C10 134°; C9-C10-C11-C12 107°; C10-C11-C12-O13 -51°; C11-C12-O14-H29 178° | 0.73 |
| 3 | C1-N2-C4-C5 18°; C7-C8-C9-C10 -133°; C9-C10-C11-C12 -104°; C10-C11-C12-O13 29°; C11-C12-O14-H29 -177° | 0.79 |
| 4 | C1-N2-C4-C5 -162°; C7-C8-C9-C10 138°; C9-C10-C11-C12 117°; C10-C11-C12-O13 91°; C11-C12-O14-H29 177° | 1.18 |

## NC(=O)c1ccnc(COc2nnco2)c1C#Cn1cccn1

| conformer | shape | ΔE (kcal/mol) |
| --- | --- | --- |
| 1 | H24-N1-C2-O3 -180°; N1-C2-C4-C5 178°; N7-C8-C9-O10 104°; C8-C9-O10-C11 140°; C9-O10-C11-N12 -3° | 0.00 |
| 2 | H24-N1-C2-O3 3°; N1-C2-C4-C5 -171°; N7-C8-C9-O10 107°; C8-C9-O10-C11 141°; C9-O10-C11-N12 -3° | 0.02 |

## Cc1cccc(/C=C/CCO)c1

| conformer | shape | ΔE (kcal/mol) |
| --- | --- | --- |
| 1 | C5-C6-C7-C8 170°; C7-C8-C9-C10 107°; C8-C9-C10-O11 -64°; C9-C10-O11-H25 50° | 0.00 |
| 2 | C5-C6-C7-C8 -15°; C7-C8-C9-C10 107°; C8-C9-C10-O11 -63°; C9-C10-O11-H25 49° | 0.01 |
| 3 | C5-C6-C7-C8 10°; C7-C8-C9-C10 104°; C8-C9-C10-O11 -64°; C9-C10-O11-H25 51° | 0.03 |
| 4 | C5-C6-C7-C8 0°; C7-C8-C9-C10 -122°; C8-C9-C10-O11 -63°; C9-C10-O11-H25 176° | 1.33 |
| 5 | C5-C6-C7-C8 -9°; C7-C8-C9-C10 -120°; C8-C9-C10-O11 -63°; C9-C10-O11-H25 178° | 1.33 |

## Cc1cccc(/C=C\CCO)c1

| conformer | shape | ΔE (kcal/mol) |
| --- | --- | --- |
| 1 | C5-C6-C7-C8 -139°; C7-C8-C9-C10 120°; C8-C9-C10-O11 -65°; C9-C10-O11-H25 47° | 0.00 |
| 2 | C5-C6-C7-C8 140°; C7-C8-C9-C10 108°; C8-C9-C10-O11 175°; C9-C10-O11-H25 59° | 0.68 |
| 3 | C5-C6-C7-C8 141°; C7-C8-C9-C10 107°; C8-C9-C10-O11 58°; C9-C10-O11-H25 -68° | 0.71 |
| 4 | C5-C6-C7-C8 137°; C7-C8-C9-C10 114°; C8-C9-C10-O11 63°; C9-C10-O11-H25 -175° | 0.94 |
| 5 | C5-C6-C7-C8 50°; C7-C8-C9-C10 66°; C8-C9-C10-O11 59°; C9-C10-O11-H25 -64° | 1.66 |

## C#C/C=C/C(=O)OCOC(F)(F)F

| conformer | shape | ΔE (kcal/mol) |
| --- | --- | --- |
| 1 | C3-C4-C5-O6 176°; C4-C5-O7-C8 176°; C5-O7-C8-O9 -82°; O7-C8-O9-C10 -84°; C8-O9-C10-F11 59° | 0.00 |
| 2 | C3-C4-C5-O6 1°; C4-C5-O7-C8 180°; C5-O7-C8-O9 -177°; O7-C8-O9-C10 -91°; C8-O9-C10-F11 -64° | 0.75 |
| 3 | C3-C4-C5-O6 1°; C4-C5-O7-C8 177°; C5-O7-C8-O9 -83°; O7-C8-O9-C10 158°; C8-O9-C10-F11 177° | 0.98 |
| 4 | C3-C4-C5-O6 177°; C4-C5-O7-C8 179°; C5-O7-C8-O9 177°; O7-C8-O9-C10 88°; C8-O9-C10-F11 -179° | 1.16 |

## C#C/C=C\C(=O)OCOC(F)(F)F

| conformer | shape | ΔE (kcal/mol) |
| --- | --- | --- |
| 1 | C3-C4-C5-O6 -1°; C4-C5-O7-C8 178°; C5-O7-C8-O9 -83°; O7-C8-O9-C10 -85°; C8-O9-C10-F11 -61° | 0.00 |
| 2 | C3-C4-C5-O6 -1°; C4-C5-O7-C8 180°; C5-O7-C8-O9 -178°; O7-C8-O9-C10 -90°; C8-O9-C10-F11 -63° | 1.17 |
| 3 | C3-C4-C5-O6 3°; C4-C5-O7-C8 176°; C5-O7-C8-O9 -83°; O7-C8-O9-C10 165°; C8-O9-C10-F11 -63° | 1.36 |
| 4 | C3-C4-C5-O6 -180°; C4-C5-O7-C8 -180°; C5-O7-C8-O9 -176°; O7-C8-O9-C10 -89°; C8-O9-C10-F11 56° | 1.44 |